## Enthalpies of isomers (computed, gas phase, 298.15 K)

### C4H6N4O (±0.19 kcal/mol)

isomer: relative enthalpy (kcal/mol)
Cc1nnc(/C=N\O)[nH]1: 0.0
Cc1nnc(/C=N/O)[nH]1: 0.8

### C7H9NSSi (±0.5 kcal/mol)

N#CCC[SiH2]c1cccs1: 0.0
N#C[C@H](C[SiH3])c1cccs1: 11.9

### C13H25N (±0.2 kcal/mol)

C=C[C@H]1CCCC[C@@H]([C@H](C)CN)CC1: 0.0
C=C[C@H]1CCCC[C@H]([C@@H](C)CN)CC1: 0.1
C=C[C@H]1CCCC[C@@H]([C@@H](C)CN)CC1: 0.2
C=C[C@H]1CCCC[C@H]([C@H](C)CN)CC1: 0.5